Tautomeric equilibria, computed (gas phase, 298.15 K, from a machine-learned potential, ±0.6 kcal/mol)

| tautomer A | tautomer B | ΔH (A to B) (kcal/mol) | ΔG (A to B) (kcal/mol) | B at equilibrium (%) |
| --- | --- | --- | --- | --- |
| CC(=O)C1CCCCC1S(C)(=O)=O | CC(O)=C1CCCCC1S(C)(=O)=O | 10.3 | 10.7 | <1 |
| CC(=O)C1CCCCC1S(C)(=O)=O | C=C(O)C1CCCCC1S(C)(=O)=O | 12.1 | 13.2 | <1 |
| CC(=O)NC1CCCCC1C(C)=O | C=C(O)C1CCCCC1N=C(C)O | 24.2 | 26.0 | <1 |
| CC(=O)NC1CCCCC1C(C)=O | C=C(O)NC1CCCCC1C(C)=O | 23.8 | 24.9 | <1 |
| CC(=O)NC1CCCCC1C(C)=O | C=C(O)NC1CCCCC1C(=C)O | 38.6 | 40.6 | <1 |
| CC(=O)NC1CCCCC1C(C)=O | CC(=O)NC1CCCCC1=C(C)O | 10.6 | 11.1 | <1 |
| CC(=O)NC1CCCCC1C1CC1 | CC(O)=NC1CCCCC1C1CC1 | 12.8 | 13.0 | <1 |
| CC(=O)NC1CCCCC1C1CC1 | C=C(O)NC1CCCCC1C1CC1 | 27.0 | 28.2 | <1 |